A relaxed molecule, calculated positions (Å). Atoms in the order of the SMILES, hydrogens last

Positions:
C1 1.535 -1.270 -3.841
S2 1.031 0.143 -2.844
C3 1.691 -0.361 -1.238
C4 1.034 -1.588 -0.618
C5 -0.465 -1.423 -0.358
C6 -0.765 -0.294 0.590
C7 -1.190 0.950 0.128
C8 -1.415 2.007 1.001
C9 -1.220 1.848 2.373
N10 -1.386 2.927 3.250
C11 -0.796 0.605 2.846
C12 -0.574 -0.444 1.965
H13 1.295 -1.030 -4.874
H14 2.607 -1.434 -3.755
H15 0.999 -2.175 -3.559
H16 2.766 -0.517 -1.347
H17 1.548 0.508 -0.595
H18 1.542 -1.793 0.329
H19 1.199 -2.459 -1.255
H20 -0.974 -1.246 -1.306
H21 -0.854 -2.360 0.048
H22 -1.344 1.095 -0.933
H23 -1.740 2.966 0.616
H24 -2.029 3.625 2.917
H25 -1.609 2.654 4.193
H26 -0.641 0.463 3.908
H27 -0.250 -1.400 2.355

Bonds of each atom but hydrogen, with their lengths:
C1: S2 1.801, H13 1.087, H14 1.088, H15 1.089
S2: C1 1.801, C3 1.808
C3: S2 1.808, C4 1.524, H16 1.092, H17 1.090
C4: C3 1.524, C5 1.530, H18 1.094, H19 1.092
C5: C4 1.530, C6 1.504, H20 1.090, H21 1.093
C6: C5 1.504, C7 1.393, C12 1.396
C7: C6 1.393, C8 1.389, H22 1.082
C8: C7 1.389, C9 1.395, H23 1.083
C9: C8 1.395, N10 1.400, C11 1.396
N10: C9 1.400, H24 1.006, H25 1.007
C11: C9 1.396, C12 1.388, H26 1.083
C12: C6 1.396, C11 1.388, H27 1.082

Aromatic bonds: C6:C7, C6:C12, C7:C8, C8:C9, C9:C11, C11:C12

SMILES: CSCCCc1ccc(N)cc1